Reaction enthalpies from bond strengths, computed (isolated molecules, 298.15 K, bond dissociation enthalpies in kJ/mol, ±2 kJ/mol)

C=CC(C)(C)CCc1ccccc1 + chlorine (ClCl) -> C=CC(C)(CCl)CCc1ccccc1 + hydrogen chloride (Cl)
Broken: C-H in C=CC(C)(C)CCc1ccccc1 428.3, Cl-Cl in chlorine (ClCl) 242.0
Formed: C-Cl in C=CC(C)(CCl)CCc1ccccc1 357.5, H-Cl in hydrogen chloride (Cl) 431.1
ΔH = 670.3 - 788.6 = -118.3 kJ/mol

C=CC(C)(C)CN(C)C + bromine (BrBr) -> CN(C)CBr + C=CC(C)(C)Br
Broken: C-C in C=CC(C)(C)CN(C)C 261.6, Br-Br in bromine (BrBr) 192.5
Formed: C-Br in CN(C)CBr 289.7, C-Br in C=CC(C)(C)Br 234.7
ΔH = 454.1 - 524.4 = -70.3 kJ/mol